Conformers, calculated (isolated molecules, atoms numbered as in the SMILES, hydrogens last, ±0.1 kcal/mol)

OCC[C@@H]1CSC[C@@H]2CCC[C@H]12

conformer  shape                                                                                                                energy above the lowest (kcal/mol)
1          H13-O1-C2-C3 177°; O1-C2-C3-C4 58°; C2-C3-C4-C5 -177°; C3 on C4 equatorial; C9 on C8 equatorial; C11 on C12 axial    0.00
2          H13-O1-C2-C3 67°; O1-C2-C3-C4 -62°; C2-C3-C4-C5 -65°; C3 on C4 equatorial; C9 on C8 equatorial; C11 on C12 axial     0.53
3          H13-O1-C2-C3 62°; O1-C2-C3-C4 173°; C2-C3-C4-C5 -175°; C3 on C4 equatorial; C9 on C8 equatorial; C11 on C12 axial    0.68
4          H13-O1-C2-C3 -178°; O1-C2-C3-C4 -176°; C2-C3-C4-C5 -68°; C3 on C4 equatorial; C9 on C8 equatorial; C11 on C12 axial  0.71
5          H13-O1-C2-C3 60°; O1-C2-C3-C4 -178°; C2-C3-C4-C5 -67°; C3 on C4 equatorial; C9 on C8 equatorial; C11 on C12 axial    0.81

OCC[C@@H]1CSC[C@H]2CCC[C@@H]12

conformer  shape                                                                                                               energy above the lowest (kcal/mol)
1          H13-O1-C2-C3 179°; O1-C2-C3-C4 -65°; C2-C3-C4-C5 -76°; C3 on C4 equatorial; C9 on C8 axial; C11 on C12 equatorial   0.00
2          H13-O1-C2-C3 69°; O1-C2-C3-C4 -65°; C2-C3-C4-C5 -70°; C3 on C4 equatorial; C9 on C8 axial; C11 on C12 equatorial    0.37
3          H13-O1-C2-C3 -61°; O1-C2-C3-C4 -174°; C2-C3-C4-C5 -70°; C3 on C4 equatorial; C9 on C8 axial; C11 on C12 equatorial  0.81
4          H13-O1-C2-C3 -172°; O1-C2-C3-C4 -168°; C2-C3-C4-C5 -56°; C3 on C4 axial; C9 on C8 equatorial; C11 on C12 axial      0.89
5          H13-O1-C2-C3 57°; O1-C2-C3-C4 -173°; C2-C3-C4-C5 -58°; C3 on C4 axial; C9 on C8 equatorial; C11 on C12 axial        1.06

CC(C)(C)C/C=C/c1ccc(Cl)cc1

conformer  shape                                                   energy above the lowest (kcal/mol)
1          C1-C2-C5-C6 -58°; C2-C5-C6-C7 -113°; C6-C7-C8-C9 -171°  0.00
2          C1-C2-C5-C6 -61°; C2-C5-C6-C7 -2°; C6-C7-C8-C9 164°     3.97

c1onnc1S[C@@H]1CCCOC[C@@H]1N[C@@H]1CCCc2conc21

conformer  shape                                                                           energy above the lowest (kcal/mol)
1          N4-C5-S6-C7 92°; C5-S6-C7-C8 40°; C12-C13-N14-C15 50°; C13-N14-C15-C16 -179°    0.00
2          N4-C5-S6-C7 86°; C5-S6-C7-C8 38°; C12-C13-N14-C15 61°; C13-N14-C15-C16 -177°    0.02
3          N4-C5-S6-C7 -62°; C5-S6-C7-C8 -66°; C12-C13-N14-C15 52°; C13-N14-C15-C16 -180°  1.30
4          N4-C5-S6-C7 -65°; C5-S6-C7-C8 -62°; C12-C13-N14-C15 66°; C13-N14-C15-C16 -177°  1.38
5          N4-C5-S6-C7 -38°; C5-S6-C7-C8 63°; C12-C13-N14-C15 63°; C13-N14-C15-C16 -172°   2.39

c1onnc1S[C@@H]1CCCOC[C@H]1N[C@@H]1CCCc2conc21

conformer  shape                                                                             energy above the lowest (kcal/mol)
1          N4-C5-S6-C7 74°; C5-S6-C7-C8 -166°; C12-C13-N14-C15 -144°; C13-N14-C15-C16 -166°  0.00
2          N4-C5-S6-C7 -105°; C5-S6-C7-C8 -118°; C12-C13-N14-C15 45°; C13-N14-C15-C16 -175°  1.92
3          N4-C5-S6-C7 90°; C5-S6-C7-C8 -77°; C12-C13-N14-C15 65°; C13-N14-C15-C16 -111°     2.67
4          N4-C5-S6-C7 83°; C5-S6-C7-C8 -67°; C12-C13-N14-C15 -86°; C13-N14-C15-C16 -83°     3.39
5          N4-C5-S6-C7 -61°; C5-S6-C7-C8 -56°; C12-C13-N14-C15 -138°; C13-N14-C15-C16 -163°  3.52

c1onnc1S[C@@H]1CCCOC[C@H]1N[C@H]1CCCc2conc21

conformer  shape                                                                                                               energy above the lowest (kcal/mol)
1          N4-C5-S6-C7 -68°; C5-S6-C7-C8 -67°; C12-C13-N14-C15 -177°; C13-N14-C15-C16 76°                                      0.00
2          N4-C5-S6-C7 84°; C5-S6-C7-C8 -70°; C12-C13-N14-C15 -175°; C13-N14-C15-C16 79°                                       0.43
3          N4-C5-S6-C7 111°; C5-S6-C7-C8 79°; C12-C13-N14-C15 -71°; C13-N14-C15-C16 179°                                       0.47
4          N4-C5-S6-C7 81°; C5-S6-C7-C8 69°; C12-C13-N14-C15 -175°; C13-N14-C15-C16 122°                                       0.49
5          N4-C5-S6-C7 73°; C5-S6-C7-C8 -172°; C12-C13-N14-C15 -110°; C13-N14-C15-C16 -114°; hydrogen bond N14-H···O11 2.10 Å  0.71